# Computed heats of reaction (gas phase, 298.15 K, from a machine-learned potential, ±3 kJ/mol)

| reaction | type | reaction enthalpy (kJ/mol) | Gibbs energy of reaction (kJ/mol) |
| --- | --- | --- | --- |
| C#CC(C)NC(=O)c1ccccc1 + ClCl ⇌ C#CC(C)(Cl)NC(=O)c1ccccc1 + Cl | chlorination of a saturated carbon | -109 | -105 |
| C#CC(C)NC(=O)c1ccccc1 + O ⇌ C#CC(C)N + O=C(O)c1ccccc1 | hydrolysis of the C(=O)-N bond | 18 | 11 |
| O=Cc1cccc(OCO)c1 + C ⇌ C=O + Cc1cccc(OCO)c1 | exchange of groups with methane | 53 | 45 |
| O=Cc1cccc(OCO)c1 + O ⇌ OCOc1cccc(C(O)O)c1 | hydration of the carbonyl group | -13 | 34 |
| c1cc2c(C3CC3)c[nH]c2cc1C1CC1 + [H][H] ⇌ CC(C)c1c[nH]c2cc(C3CC3)ccc12 | opening of the three-membered ring with hydrogen | -155 | -121 |
| c1cc2c(C3CC3)c[nH]c2cc1C1CC1 + ClCl ⇌ Clc1c(C2CC2)ccc2c(C3CC3)c[nH]c12 + Cl | chlorination of the aromatic ring | -128 | -126 |
| C=CCNCCN + Br ⇌ CC(Br)CNCCN | addition of hydrogen bromide to the C=C bond | -89 | -42 |
| C=CCNCCN + Cl ⇌ CC(Cl)CNCCN | addition of hydrogen chloride to the C=C bond | -79 | -33 |
| CS(=O)(=O)CNc1cccc(S(C)(=O)=O)c1 + ClCl ⇌ CS(=O)(=O)CNc1ccc(Cl)c(S(C)(=O)=O)c1 + Cl | chlorination of the aromatic ring | -109 | -105 |
| CS(=O)(=O)CNc1cccc(S(C)(=O)=O)c1 + ClCl ⇌ CS(=O)(=O)CNc1cc(Cl)cc(S(C)(=O)=O)c1 + Cl | chlorination of the aromatic ring | -122 | -119 |
| COC1(N)CCNC1 + ClCl ⇌ COC1(N)CNC(Cl)C1 + Cl | chlorination of a saturated carbon | -145 | -143 |
| COC1(N)CCNC1 + ClCl ⇌ COC1(N)CNCC1Cl + Cl | chlorination of a saturated carbon | -123 | -121 |